**Conformers, calculated (gas phase, atoms numbered as in the SMILES, hydrogens last, ±0.1 kcal/mol)**

OC[C@H]1CCC[C@H]2CCCN[C@H]21:

{"conformer": "1", "shape": "H13-O1-C2-C3 60°; O1-C2-C3-C4 -60°; C2 on C3 equatorial; C8 on C7 equatorial; N11 on C12 axial; C6 on C7 axial; C3 on C12 equatorial; hydrogen bond N11-H···O1 2.15 Å", "relative_energy_kcal_per_mol": 0.00}
{"conformer": "2", "shape": "H13-O1-C2-C3 174°; O1-C2-C3-C4 -60°; C2 on C3 equatorial; C8 on C7 equatorial; N11 on C12 axial; C6 on C7 axial; C3 on C12 equatorial; hydrogen bond N11-H···O1 2.12 Å", "relative_energy_kcal_per_mol": 0.83}
{"conformer": "3", "shape": "H13-O1-C2-C3 58°; O1-C2-C3-C4 176°; C2 on C3 equatorial; C8 on C7 equatorial; N11 on C12 axial; C6 on C7 axial; C3 on C12 equatorial", "relative_energy_kcal_per_mol": 1.11}
{"conformer": "4", "shape": "H13-O1-C2-C3 -175°; O1-C2-C3-C4 67°; C2 on C3 equatorial; C8 on C7 equatorial; N11 on C12 axial; C6 on C7 axial; C3 on C12 equatorial", "relative_energy_kcal_per_mol": 1.34}
{"conformer": "5", "shape": "H13-O1-C2-C3 60°; O1-C2-C3-C4 64°; C2 on C3 equatorial; C8 on C7 equatorial; N11 on C12 axial; C6 on C7 axial; C3 on C12 equatorial", "relative_energy_kcal_per_mol": 1.36}

OC[C@H]1CCC[C@H]2CCCN[C@@H]21:

{"conformer": "1", "shape": "H13-O1-C2-C3 50°; O1-C2-C3-C4 170°; C2 on C3 equatorial; C8 on C7 equatorial; N11 on C12 equatorial; C6 on C7 equatorial; C3 on C12 equatorial; hydrogen bond O1-H···N11 1.95 Å", "relative_energy_kcal_per_mol": 0.00}
{"conformer": "2", "shape": "H13-O1-C2-C3 -71°; O1-C2-C3-C4 -81°; C2 on C3 equatorial; C8 on C7 equatorial; N11 on C12 equatorial; C6 on C7 equatorial; C3 on C12 equatorial", "relative_energy_kcal_per_mol": 2.24}
{"conformer": "3", "shape": "H13-O1-C2-C3 174°; O1-C2-C3-C4 58°; C2 on C3 equatorial; C8 on C7 equatorial; N11 on C12 equatorial; C6 on C7 equatorial; C3 on C12 equatorial", "relative_energy_kcal_per_mol": 3.91}
{"conformer": "4", "shape": "H13-O1-C2-C3 74°; O1-C2-C3-C4 -61°; C2 on C3 equatorial; C8 on C7 equatorial; N11 on C12 equatorial; C6 on C7 equatorial; C3 on C12 equatorial", "relative_energy_kcal_per_mol": 4.55}
{"conformer": "5", "shape": "H13-O1-C2-C3 25°; O1-C2-C3-C4 179°; hydrogen bond O1-H···N11 1.94 Å", "relative_energy_kcal_per_mol": 6.05}

OC[C@H]1CCC[C@@H]2CCCN[C@H]21:

{"conformer": "1", "shape": "H13-O1-C2-C3 68°; O1-C2-C3-C4 -74°; C2 on C3 axial; C8 on C7 equatorial; N11 on C12 equatorial; C6 on C7 equatorial; C3 on C12 equatorial", "relative_energy_kcal_per_mol": 0.00}
{"conformer": "2", "shape": "H13-O1-C2-C3 64°; O1-C2-C3-C4 179°; hydrogen bond O1-H···N11 2.03 Å", "relative_energy_kcal_per_mol": 0.92}
{"conformer": "3", "shape": "H13-O1-C2-C3 48°; O1-C2-C3-C4 164°; hydrogen bond O1-H···N11 1.93 Å", "relative_energy_kcal_per_mol": 0.95}
{"conformer": "4", "shape": "H13-O1-C2-C3 49°; O1-C2-C3-C4 162°; hydrogen bond O1-H···N11 2.02 Å", "relative_energy_kcal_per_mol": 1.50}
{"conformer": "5", "shape": "H13-O1-C2-C3 -71°; O1-C2-C3-C4 -61°; hydrogen bond O1-H···N11 2.06 Å", "relative_energy_kcal_per_mol": 3.02}

OC[C@H]1CCC[C@@H]2SCCCNC[C@@H]12:

{"conformer": "1", "shape": "H15-O1-C2-C3 -71°; O1-C2-C3-C4 -76°; C2 on C3 axial; S8 on C7 equatorial; C13 on C14 equatorial; hydrogen bond O1-H···N12 2.06 Å", "relative_energy_kcal_per_mol": 0.00}
{"conformer": "2", "shape": "H15-O1-C2-C3 -171°; O1-C2-C3-C4 155°; C2 on C3 axial; S8 on C7 equatorial; C13 on C14 equatorial; hydrogen bond N12-H···O1 2.21 Å", "relative_energy_kcal_per_mol": 0.47}
{"conformer": "3", "shape": "H15-O1-C2-C3 59°; O1-C2-C3-C4 51°; C2 on C3 axial; S8 on C7 equatorial; C13 on C14 equatorial", "relative_energy_kcal_per_mol": 2.00}
{"conformer": "4", "shape": "H15-O1-C2-C3 178°; O1-C2-C3-C4 -64°; C2 on C3 axial; S8 on C7 equatorial; C13 on C14 equatorial", "relative_energy_kcal_per_mol": 3.68}
{"conformer": "5", "shape": "H15-O1-C2-C3 -177°; O1-C2-C3-C4 179°", "relative_energy_kcal_per_mol": 5.59}

OC[C@H]1CCCC[C@H](NC[C@H]2CO[C@H]3NCSC[C@]23O)C1:

{"conformer": "1", "shape": "H22-O1-C2-C3 -66°; O1-C2-C3-C4 67°; C7-C8-N9-C10 64°; C8-N9-C10-C11 177°; N9-C10-C11-C12 61°; O13 on C14 equatorial; O20 on C19 axial; C11 on C19 equatorial; hydrogen bond O20-H···N15 2.17 Å", "relative_energy_kcal_per_mol": 0.00}
{"conformer": "2", "shape": "H22-O1-C2-C3 171°; O1-C2-C3-C4 166°; C7-C8-N9-C10 70°; C8-N9-C10-C11 -177°; N9-C10-C11-C12 -44°; O13 on C14 equatorial; O20 on C19 axial; C11 on C19 equatorial; hydrogen bond N9-H···O20 2.12 Å; hydrogen bond O20-H···N15 2.15 Å", "relative_energy_kcal_per_mol": 0.85}
{"conformer": "3", "shape": "H22-O1-C2-C3 66°; O1-C2-C3-C4 -61°; C7-C8-N9-C10 87°; C8-N9-C10-C11 -101°; N9-C10-C11-C12 -179°; O13 on C14 equatorial; O20 on C19 axial; C11 on C19 equatorial; hydrogen bond O20-H···N15 2.19 Å", "relative_energy_kcal_per_mol": 0.95}
{"conformer": "4", "shape": "H22-O1-C2-C3 -65°; O1-C2-C3-C4 177°; C7-C8-N9-C10 168°; C8-N9-C10-C11 -58°; N9-C10-C11-C12 -172°", "relative_energy_kcal_per_mol": 2.15}
{"conformer": "5", "shape": "H22-O1-C2-C3 -174°; O1-C2-C3-C4 -64°; C7-C8-N9-C10 61°; C8-N9-C10-C11 69°; N9-C10-C11-C12 52°; O13 on C14 equatorial; O20 on C19 axial; C11 on C19 equatorial; hydrogen bond O20-H···N15 2.17 Å", "relative_energy_kcal_per_mol": 2.99}

OC[C@H]1CCCC[C@H](NC[C@@H]2CO[C@H]3NCSC[C@]23O)C1:

{"conformer": "1", "shape": "H22-O1-C2-C3 67°; O1-C2-C3-C4 -169°; C7-C8-N9-C10 -62°; C8-N9-C10-C11 -177°; N9-C10-C11-C12 -172°; O13 on C14 equatorial; O20 on C19 axial; C11 on C19 equatorial", "relative_energy_kcal_per_mol": 0.00}
{"conformer": "2", "shape": "H22-O1-C2-C3 62°; O1-C2-C3-C4 58°; C7-C8-N9-C10 70°; C8-N9-C10-C11 -174°; N9-C10-C11-C12 -163°; O13 on C14 equatorial; O20 on C19 axial; C11 on C19 equatorial", "relative_energy_kcal_per_mol": 1.46}
{"conformer": "3", "shape": "H22-O1-C2-C3 -73°; O1-C2-C3-C4 -60°; C7-C8-N9-C10 63°; C8-N9-C10-C11 180°; N9-C10-C11-C12 -66°; O13 on C14 equatorial; O20 on C19 axial; C11 on C19 equatorial; hydrogen bond O20-H···N15 2.18 Å", "relative_energy_kcal_per_mol": 1.86}
{"conformer": "4", "shape": "H22-O1-C2-C3 -179°; O1-C2-C3-C4 62°; C7-C8-N9-C10 66°; C8-N9-C10-C11 113°; N9-C10-C11-C12 41°; O13 on C14 equatorial; O20 on C19 axial; C11 on C19 equatorial", "relative_energy_kcal_per_mol": 2.52}
{"conformer": "5", "shape": "H22-O1-C2-C3 63°; O1-C2-C3-C4 57°; C7-C8-N9-C10 174°; C8-N9-C10-C11 -49°; N9-C10-C11-C12 -60°; O13 on C14 equatorial; O20 on C19 axial; C11 on C19 equatorial; hydrogen bond O20-H···N15 2.17 Å", "relative_energy_kcal_per_mol": 3.15}